**Electron affinities of radicals, computed (isolated molecules, 298.15 K, from a machine-learned potential, ±1.9 kJ/mol)**

radical,anion,electron affinity (kJ/mol)
[NH]CC1CCCCN1,[NH-]CC1CCCCN1,90
NC1CCCC[N]1,NC1CCCC[N-]1,95
[NH]C1CCCCN1,[NH-]C1CCCCN1,101
NCC1CCCC[N]1,NCC1CCCC[N-]1,106
[NH]CC1CCCC(N)N1,[NH-]CC1CCCC(N)N1,107
[NH]C1CCCC(N)N1,[NH-]C1CCCC(N)N1,111
[NH]C1CCCC(CN)N1,[NH-]C1CCCC(CN)N1,111
[NH]C1CCCC(F)N1,[NH-]C1CCCC(F)N1,113
NC1CCCC(N)[N]1,NC1CCCC(N)[N-]1,117
NCC1CCCC(N)[N]1,NCC1CCCC(N)[N-]1,120